**Computed enthalpies of homolysis (gas phase, 298.15 K, from a machine-learned potential, ±0.02 eV)**

CCOc1cc(Cc2cccs2)cnc1Br

bond: radicals formed | enthalpy of homolysis (eV)
C-H: CCOc1cc(Cc2cc[c]s2)cnc1Br + [H] | 5.099
C-H: CCOc1cc(Cc2c[c]cs2)cnc1Br + [H] | 5.006
C-H: CCOc1cc(Cc2[c]ccs2)cnc1Br + [H] | 5.003
C-H: CCOc1[c]c(Cc2cccs2)cnc1Br + [H] | 4.895
C-H: CCOc1cc(Cc2cccs2)[c]nc1Br + [H] | 4.731
C-H: [CH2]COc1cc(Cc2cccs2)cnc1Br + [H] | 4.466
C-O: CC[O] + Brc1[c]cc(Cc2cccs2)cn1 | 4.448
C-H: C[CH]Oc1cc(Cc2cccs2)cnc1Br + [H] | 4.204
C-C: [CH2]c1cnc(Br)c(OCC)c1 + [c]1cccs1 | 4.170
C-C: [CH3] + [CH2]Oc1cc(Cc2cccs2)cnc1Br | 3.900
C-C: CCOc1c[c]cnc1Br + [CH2]c1cccs1 | 3.878
C-H: CCOc1cc([CH]c2cccs2)cnc1Br + [H] | 3.415
C-Br: CCOc1[c]ncc(Cc2cccs2)c1 + [Br] | 3.296
C-O: [CH2]C + [O]c1cc(Cc2cccs2)cnc1Br | 2.936

CCCCCC#N

C-C: [CH2]CCCC + [C]#N | 5.269
C-H: [CH2]CCCCC#N + [H] | 4.404
C-H: CCC[CH]CC#N + [H] | 4.348
C-H: CC[CH]CCC#N + [H] | 4.308
C-H: C[CH]CCCC#N + [H] | 4.288
C-H: CCCC[CH]C#N + [H] | 4.024
C-C: [CH2]CC + [CH2]CC#N | 3.934
C-C: [CH3] + [CH2]CCCC#N | 3.876
C-C: [CH2]C + [CH2]CCC#N | 3.861
C-C: [CH2]CCC + [CH2]C#N | 3.621